Conformers of C=C(CN)CO/C=C\Cl (computed, gas phase, atoms numbered as in the SMILES, hydrogens last, from a machine-learned potential, ±0.4 kJ/mol)

| conformer | shape | relative energy (kJ/mol) |
| --- | --- | --- |
| 1 | C1-C2-C3-N4 112°; C2-C3-N4-H14 173°; C1-C2-C5-O6 -8°; C2-C5-O6-C7 -79°; C5-O6-C7-C8 168° | 0.0 |
| 2 | C1-C2-C3-N4 7°; C2-C3-N4-H14 -171°; C1-C2-C5-O6 129°; C2-C5-O6-C7 -66°; C5-O6-C7-C8 168° | 0.4 |
| 3 | C1-C2-C3-N4 -8°; C2-C3-N4-H14 173°; C1-C2-C5-O6 121°; C2-C5-O6-C7 -68°; C5-O6-C7-C8 165° | 0.9 |
| 4 | C1-C2-C3-N4 -119°; C2-C3-N4-H14 74°; C1-C2-C5-O6 -123°; C2-C5-O6-C7 -167°; C5-O6-C7-C8 -174° | 1.8 |
| 5 | C1-C2-C3-N4 -124°; C2-C3-N4-H14 69°; C1-C2-C5-O6 -4°; C2-C5-O6-C7 172°; C5-O6-C7-C8 172° | 2.6 |